Computed geometry (isolated molecules, Å, at the energy minimum)

29
C12H15FO
H -0.331 -1.402 -2.158
H -1.816 -1.017 -0.118
C 0.945 -1.695 2.495
H 2.237 -0.602 1.183
H 0.642 -0.226 -3.005
C 0.592 -0.819 -2.084
F -0.629 -2.878 3.776
H -0.668 1.764 0.999
H 1.700 -1.901 3.239
C 0.581 0.088 -0.856
H 1.592 0.483 -0.732
O 2.716 -1.715 -1.410
H 1.700 -2.542 -2.927
H -0.076 1.782 -1.991
C -1.295 3.445 -0.189
C 0.252 -0.705 0.391
C -1.033 -1.204 0.606
C 1.755 -1.771 -2.138
H 0.651 2.627 0.240
C -0.369 2.268 0.078
H -2.321 3.106 -0.334
C -0.340 -2.168 2.671
C -1.342 -1.937 1.746
H -0.995 3.984 -1.088
C 1.231 -0.964 1.347
H -1.386 0.904 -1.235
H -1.292 4.151 0.640
H -2.335 -2.324 1.922
C -0.368 1.269 -1.070
SMILES: CCC[C@H](CC=O)c1ccc(F)cc1

31
C12H17NO
H -1.157 1.922 -0.020
H -2.454 -2.945 2.559
C -0.223 0.937 -3.126
H -2.305 -1.540 0.476
C -0.367 -0.017 -0.469
C -1.394 -1.712 1.060
H -0.860 0.276 1.570
H 0.455 -1.829 -1.289
H -0.733 2.171 -4.652
H -0.949 -2.620 0.640
H 2.291 2.179 2.467
C 1.935 0.265 1.513
C 0.194 -0.358 -2.808
H 0.581 -1.000 -3.589
H -0.112 0.713 -5.139
H 0.613 1.915 2.021
C -0.444 -0.521 0.952
C -0.777 1.272 -0.798
H -1.027 2.759 -2.326
C 0.121 -0.821 -1.502
H 0.816 -1.264 2.524
H 1.343 -1.711 0.908
N -0.094 1.427 -4.430
H 1.288 1.079 3.415
C -1.848 -2.025 2.459
C 1.507 1.425 2.404
H 2.086 0.622 0.492
C 0.938 -0.889 1.506
C -0.708 1.749 -2.102
O -1.618 -1.344 3.428
H 2.899 -0.115 1.856
SMILES: CCC[C@H](CC=O)c1ccc(N)cc1

23
C7H14O2
C -0.926 2.692 -1.220
C 0.000 -1.361 1.641
C 1.521 -0.956 -0.393
O 0.853 -1.361 -1.566
C 0.148 1.736 -0.723
H -1.032 1.013 0.918
H 0.876 2.281 -0.115
H -1.641 2.170 -1.856
C -0.941 -2.393 1.093
H -0.538 -0.848 2.445
C -0.440 0.596 0.097
H -0.496 3.507 -1.800
H 0.688 1.321 -1.574
C 0.617 -0.338 0.684
H 2.085 -1.788 0.047
H -1.478 3.128 -0.387
H 2.249 -0.210 -0.710
H -1.126 0.024 -0.529
O -1.105 -2.668 -0.074
H -1.503 -2.952 1.861
H 0.786 -1.934 2.149
H 0.121 -1.927 -1.295
H 1.282 0.268 1.309
SMILES: CCC[C@H](CO)CC=O

22
C7H12N2O
C -2.691 0.880 -0.440
O 2.432 0.903 -2.123
C -1.706 -0.101 0.006
H 1.415 -0.971 2.497
H -1.746 -0.961 -0.663
C 0.535 -0.490 2.072
H 1.838 2.111 -0.633
C -0.285 0.504 0.021
H -0.471 1.714 -1.746
C 0.905 -1.639 0.003
H 0.046 0.063 -2.093
C 1.588 1.336 -1.378
N -3.434 1.691 -0.797
C 0.152 0.889 -1.390
N 0.720 -0.346 0.641
H 1.136 -1.515 -1.052
H -0.340 -1.099 2.344
H 0.034 -2.302 0.104
H -1.988 -0.439 1.003
H -0.323 1.414 0.626
H 0.427 0.492 2.529
H 1.754 -2.135 0.470
SMILES: CN(C)[C@H](CC#N)CC=O